**Computed electron affinities of radicals (gas phase, 298.15 K, ±2 kJ/mol)**

| radical | anion | electron affinity (kJ/mol) |
| --- | --- | --- |
| [CH2]C(=O)c1ccc2cc(OC)oc2c1 | [CH2-]C(=O)c1ccc2cc(OC)oc2c1 | 194.7 |
| COc1cc2ccc(C[NH])cc2o1 | COc1cc2ccc(C[NH-])cc2o1 | 98.0 |